**Geometry, calculated (gas phase, Å, at the energy minimum)**

CNN[C@@]1(C(C)=O)[C@H](OC(F)(F)F)CCC[C@]1(C(=O)O)C(F)(F)Br, C12H16BrF5N2O4:

40
C12H16BrF5N2O4
C -0.573 1.179 0.072
C -0.499 -1.407 -1.590
H 2.343 0.182 -3.254
H 1.987 0.883 0.130
C 0.307 -0.089 2.035
F 0.803 4.281 0.979
C -2.005 -1.348 0.359
H -3.743 -0.120 0.379
H -2.051 -1.463 1.439
H 0.998 1.077 -2.553
H -0.343 -2.519 -3.062
C 1.959 0.619 -2.333
O 0.111 2.249 0.794
O -0.703 0.005 2.692
N 1.797 -0.454 -1.364
H 1.508 -0.225 3.759
O -0.221 -2.610 -2.109
C 0.058 -2.696 0.562
C 0.227 -0.094 0.470
C 0.275 3.403 0.144
C -2.742 -0.077 -0.051
C -0.500 -1.378 -0.055
H -0.439 1.338 -0.993
Br 1.880 -3.240 0.155
C -2.046 1.188 0.434
F 1.104 3.287 -0.907
H 2.228 0.741 2.453
H 2.656 1.393 -1.996
H 2.615 -1.048 -1.361
H -2.508 2.065 -0.018
O -0.901 -0.494 -2.269
C 1.659 -0.159 2.686
F -0.866 3.906 -0.335
H -2.858 -0.046 -1.131
H -2.133 1.278 1.513
F -0.728 -3.726 0.220
F 0.001 -2.618 1.905
N 1.605 -0.045 -0.024
H 2.228 -1.007 2.314
H -2.492 -2.213 -0.089

Rotational constants (GHz): 0.350, 0.154, 0.152

CCOC(=O)c1cccc(N)c1, C9H11NO2:

23
C9H11NO2
N -0.293 -3.395 -2.480
H -1.194 -0.921 -2.024
H -0.546 3.514 -0.115
O -1.507 1.315 -1.012
C 0.912 -0.840 0.631
H 1.048 3.751 1.808
H 1.225 -0.173 1.418
C -0.040 -0.427 -0.298
C -0.025 3.696 1.980
C -0.656 0.926 -0.248
C -0.713 3.004 0.832
H -1.197 -3.191 -2.872
H -0.201 3.163 2.912
H -0.411 4.709 2.082
C 0.076 -2.561 -1.425
C 1.033 -2.973 -0.494
H -1.788 2.924 0.984
C -0.456 -1.278 -1.318
C 1.441 -2.120 0.522
H -0.189 -4.378 -2.290
H 1.457 -3.966 -0.572
O -0.160 1.679 0.745
H 2.182 -2.458 1.233

Rotational constants (GHz): 2.383, 0.475, 0.398

O=C(C[C@@H](c1c[nH]nn1)c1cnsn1)c1cccc2conc12, C14H10N6O2S:

33
C14H10N6O2S
H 0.700 5.478 -1.913
H 0.297 5.387 0.523
N -0.941 -4.766 -0.867
H -1.540 -1.443 1.588
N -2.207 -3.208 -0.185
H 0.521 -0.660 -0.521
C 0.143 2.080 -1.495
C 0.503 -1.831 1.939
N 1.713 -2.138 1.496
H -0.729 -5.630 -1.332
C -0.022 3.247 0.579
H 0.943 -4.102 -0.097
O -0.625 0.911 1.910
N 1.616 -1.848 3.954
H -0.419 -1.390 3.916
C -0.655 -1.673 0.996
H -0.196 3.235 1.647
O 0.411 1.653 -3.586
N -2.205 -4.325 -0.854
C 0.580 2.967 -3.454
H 0.800 3.510 -4.357
C -0.415 -0.517 0.022
C 0.262 4.486 -0.072
C -0.112 -3.934 -0.201
C -0.090 2.048 -0.078
C 0.425 3.325 -2.144
C -0.940 -2.932 0.237
S 2.697 -2.207 2.793
H -1.196 -0.498 -0.742
C 0.458 -1.663 3.349
C -0.395 0.818 0.720
C 0.485 4.544 -1.415
N 0.133 1.073 -2.355

Rotational constants (GHz): 0.341, 0.157, 0.124